Conformers of NCC(=O)CC/C(=N/O)[C@@]1(C=O)Cc2nnsc2N[C@@H]1O, calculated (isolated molecules, atoms numbered as in the SMILES, hydrogens last, from a machine-learned potential, ±0.004 eV)

conformer: shape | ΔE (eV)
1: H22-N1-C2-C3 52°; N1-C2-C3-O4 -4°; C2-C3-C5-C6 155°; C3-C5-C6-C7 -65°; C5-C6-C7-N8 -9°; hydrogen bond O21-H···O12 1.92 Å | 0.000
2: H22-N1-C2-C3 29°; N1-C2-C3-O4 -16°; C2-C3-C5-C6 158°; C3-C5-C6-C7 -66°; C5-C6-C7-N8 -12°; hydrogen bond O21-H···O12 1.92 Å | 0.026
3: H22-N1-C2-C3 -144°; N1-C2-C3-O4 14°; C2-C3-C5-C6 -153°; C3-C5-C6-C7 69°; C5-C6-C7-N8 0°; hydrogen bond O21-H···O12 1.94 Å | 0.098
4: H22-N1-C2-C3 -65°; N1-C2-C3-O4 -2°; C2-C3-C5-C6 -35°; C3-C5-C6-C7 -63°; C5-C6-C7-N8 5°; hydrogen bond O21-H···O12 1.92 Å | 0.146
5: H22-N1-C2-C3 78°; N1-C2-C3-O4 -157°; C2-C3-C5-C6 171°; C3-C5-C6-C7 178°; C5-C6-C7-N8 -8°; hydrogen bond O21-H···O12 1.94 Å | 0.162